Calculated bonds broken and formed (gas phase, 298.15 K, bond dissociation enthalpies in kJ/mol, machine-learned potential, ±2 kJ/mol)

CC(CC#N)CC=O + N (ammonia) -> N#CCC(CN)CC=O + [H][H] (hydrogen); broken C-H in CC(CC#N)CC=O 429.1, N-H in N (ammonia) 448.6; formed C-N in N#CCC(CN)CC=O 365.4, H-H in [H][H] (hydrogen) 435.4; ΔH 877.7 - 800.8 = 76.9 kJ/mol